Calculated positions (Å) and forces (meV/Å, ±9), a distorted molecule. Atoms in the order of the SMILES, hydrogens last

N#Cc1ccc([C@@H](C#N)CCO)cc1

Energy above the relaxed shape: 240 meV

atom	x (Å)	y (Å)	z (Å)	Fx (meV/Å)	Fy (meV/Å)	Fz (meV/Å)
N1	1.040	5.641	-0.839	5	17	-2
C2	0.885	4.520	-0.596	-7	-4	-3
C3	0.690	3.131	-0.299	2	-14	14
C4	1.390	2.161	-1.020	26	20	-25
C5	1.200	0.820	-0.727	-20	-1	27
C6	0.318	0.431	0.282	-8	22	-7
C7	0.101	-1.047	0.521	6	-28	-4
C8	-0.389	-1.314	1.876	7	1	-25
N9	-0.818	-1.536	2.926	-8	-4	28
C10	-0.882	-1.635	-0.510	-424	281	72
C11	-1.033	-3.132	-0.375	-482	945	-65
O12	0.260	-3.609	-0.587	397	-4555	808
C13	-0.372	1.405	0.999	-7	-26	10
C14	-0.190	2.750	0.714	-1	16	-5
H15	2.078	2.464	-1.796	-16	-10	12
H16	1.746	0.069	-1.281	7	-16	-10
H17	1.050	-1.572	0.412	-19	21	8
H18	-1.853	-1.152	-0.400	-9	90	-6
H19	-0.499	-1.399	-1.504	-11	-32	6
H20	-1.425	-3.385	0.613	73	-61	26
H21	-1.735	-3.496	-1.129	-17	-43	-24
H22	0.211	-4.638	-0.368	496	3371	-823
H23	-1.046	1.112	1.794	10	12	-13
H24	-0.722	3.506	1.273	-1	-1	-1